# Conformers, computed (gas phase, atoms numbered as in the SMILES, hydrogens last, ±0.004 eV)

## CN[C@H]1CCCC[C@H]1C[C@H]1CCc2ccccc2C1

conformer: shape, ΔE (eV)
1: C1-N2-C3-C4 74°; C7-C8-C9-C10 176°; C8-C9-C10-C11 62°; N2 on C3 axial; C9 on C8 equatorial, 0.000
2: C1-N2-C3-C4 71°; C7-C8-C9-C10 -56°; C8-C9-C10-C11 -178°; N2 on C3 equatorial; C9 on C8 axial, 0.065
3: C1-N2-C3-C4 69°; C7-C8-C9-C10 178°; C8-C9-C10-C11 59°; N2 on C3 axial; C9 on C8 equatorial, 0.104
4: C1-N2-C3-C4 70°; C7-C8-C9-C10 -113°; C8-C9-C10-C11 66°; N2 on C3 equatorial; C9 on C8 axial, 0.128
5: C1-N2-C3-C4 73°; C7-C8-C9-C10 -62°; C8-C9-C10-C11 -39°; N2 on C3 equatorial; C9 on C8 axial, 0.203

## CN[C@H]1CCCC[C@@H]1C[C@@H]1CCc2ccccc2C1

1: C1-N2-C3-C4 72°; C7-C8-C9-C10 57°; C8-C9-C10-C11 178°; N2 on C3 axial; C9 on C8 axial, 0.000
2: C1-N2-C3-C4 -53°; C7-C8-C9-C10 149°; C8-C9-C10-C11 -59°; N2 on C3 equatorial; C9 on C8 equatorial, 0.062
3: C1-N2-C3-C4 -66°; C7-C8-C9-C10 96°; C8-C9-C10-C11 -66°; N2 on C3 equatorial; C9 on C8 equatorial, 0.098
4: C1-N2-C3-C4 -66°; C7-C8-C9-C10 -41°; C8-C9-C10-C11 -65°; N2 on C3 equatorial; C9 on C8 equatorial, 0.099
5: C1-N2-C3-C4 68°; C7-C8-C9-C10 56°; C8-C9-C10-C11 180°, 0.159

## CCOc1cc(C(C)(C)C)c2nc(C(C)=O)oc2c1

1: C1-C2-O3-C4 180°; C2-O3-C4-C5 180°; C5-C6-C7-C8 0°; N12-C13-C14-C15 0°, 0.000
2: C1-C2-O3-C4 180°; C2-O3-C4-C5 1°; C5-C6-C7-C8 0°; N12-C13-C14-C15 0°, 0.047
3: C1-C2-O3-C4 80°; C2-O3-C4-C5 180°; C5-C6-C7-C8 1°; N12-C13-C14-C15 0°, 0.054
4: C1-C2-O3-C4 -79°; C2-O3-C4-C5 -2°; C5-C6-C7-C8 1°; N12-C13-C14-C15 0°, 0.095
5: C1-C2-O3-C4 178°; C2-O3-C4-C5 -179°; C5-C6-C7-C8 -121°; N12-C13-C14-C15 -180°, 0.104

## C#CCC[C@H](Br)c1ccc(OC)cc1

1: C2-C3-C4-C5 59°; C3-C4-C5-Br6 -177°; C4-C5-C7-C8 -119°; C9-C10-O11-C12 -1°, 0.000
2: C2-C3-C4-C5 60°; C3-C4-C5-Br6 -177°; C4-C5-C7-C8 59°; C9-C10-O11-C12 -1°, 0.010
3: C2-C3-C4-C5 -58°; C3-C4-C5-Br6 -63°; C4-C5-C7-C8 -122°; C9-C10-O11-C12 -2°, 0.012
4: C2-C3-C4-C5 -60°; C3-C4-C5-Br6 -64°; C4-C5-C7-C8 -131°; C9-C10-O11-C12 179°, 0.022
5: C2-C3-C4-C5 179°; C3-C4-C5-Br6 -176°; C4-C5-C7-C8 -126°; C9-C10-O11-C12 0°, 0.044

## CCOCO[C@H]1CC[C@H](O)C[C@H]1N

1: C1-C2-O3-C4 179°; C2-O3-C4-O5 68°; O3-C4-O5-C6 66°; C4-O5-C6-C7 130°; C8-C9-O10-H27 176°; O5 on C6 equatorial; O10 on C9 equatorial; N13 on C12 axial, 0.000
2: C1-C2-O3-C4 179°; C2-O3-C4-O5 -70°; O3-C4-O5-C6 -68°; C4-O5-C6-C7 102°; C8-C9-O10-H27 -55°; O5 on C6 axial; O10 on C9 axial; N13 on C12 equatorial, 0.007
3: C1-C2-O3-C4 87°; C2-O3-C4-O5 73°; O3-C4-O5-C6 66°; C4-O5-C6-C7 134°; C8-C9-O10-H27 -177°; O5 on C6 equatorial; O10 on C9 equatorial; N13 on C12 axial, 0.074
4: C1-C2-O3-C4 178°; C2-O3-C4-O5 178°; O3-C4-O5-C6 86°; C4-O5-C6-C7 167°; C8-C9-O10-H27 62°; O5 on C6 equatorial; O10 on C9 equatorial; N13 on C12 axial, 0.080
5: C1-C2-O3-C4 -83°; C2-O3-C4-O5 -68°; O3-C4-O5-C6 -68°; C4-O5-C6-C7 151°; C8-C9-O10-H27 59°; O5 on C6 equatorial; O10 on C9 equatorial; N13 on C12 axial, 0.091

## CCOCO[C@H]1CC[C@H](O)C[C@@H]1N

1: C1-C2-O3-C4 178°; C2-O3-C4-O5 -68°; O3-C4-O5-C6 -70°; C4-O5-C6-C7 94°; C8-C9-O10-H27 -63°; O5 on C6 equatorial; O10 on C9 equatorial; N13 on C12 equatorial, 0.000
2: C1-C2-O3-C4 -179°; C2-O3-C4-O5 68°; O3-C4-O5-C6 71°; C4-O5-C6-C7 99°; C8-C9-O10-H27 -60°; O5 on C6 equatorial; O10 on C9 equatorial; N13 on C12 equatorial, 0.112
3: C1-C2-O3-C4 180°; C2-O3-C4-O5 -177°; O3-C4-O5-C6 74°; C4-O5-C6-C7 95°; C8-C9-O10-H27 -66°; O5 on C6 equatorial; O10 on C9 equatorial; N13 on C12 equatorial, 0.130
4: C1-C2-O3-C4 84°; C2-O3-C4-O5 -173°; O3-C4-O5-C6 70°; C4-O5-C6-C7 82°; C8-C9-O10-H27 -81°; O5 on C6 axial; O10 on C9 axial; N13 on C12 axial; hydrogen bond O10-H···N13 1.99 Å, 0.133
5: C1-C2-O3-C4 102°; C2-O3-C4-O5 -66°; O3-C4-O5-C6 172°; C4-O5-C6-C7 151°; C8-C9-O10-H27 -80°; O5 on C6 axial; O10 on C9 axial; N13 on C12 axial; hydrogen bond O10-H···N13 2.01 Å, 0.141